**Geometry (computed, isolated molecules, Å, at the energy minimum)**

22
C9H7F3O3
C -1.19 -0.14 1.75
C -0.02 -0.89 -2.81
O -1.64 -1.20 -0.83
H 2.04 1.89 2.30
H 1.56 0.92 0.07
H -2.51 -0.27 3.79
H -0.09 -1.97 -2.75
F 2.28 -1.00 -3.31
C -0.64 -0.56 -0.60
C 0.87 0.78 0.89
C -0.92 0.41 2.99
O 0.29 -0.32 -1.55
H -2.09 -0.71 1.57
C -0.29 0.05 0.70
O -1.75 0.25 4.06
F 0.88 -1.05 -4.95
C 0.25 1.14 3.19
C 1.13 1.33 2.14
F 1.24 0.79 -3.88
H -0.95 -0.49 -3.21
C 1.11 -0.53 -3.74
H 0.44 1.56 4.17
SMILES: O=C(OCC(F)(F)F)c1cccc(O)c1

23
C9H6F3NO4
O -0.92 2.21 -1.08
H -3.26 1.08 -1.02
F -4.56 -0.73 -2.31
O 3.30 -2.29 2.37
O 1.43 -2.97 1.52
C 0.81 -0.52 0.57
C -0.66 1.11 -0.65
C 2.91 0.25 1.53
H -2.43 0.69 -2.54
O -1.47 0.05 -0.82
N 2.26 -2.11 1.76
H 3.80 0.01 2.08
F -2.75 -1.90 -2.28
C 1.98 -0.75 1.27
H 0.12 -1.33 0.39
C -3.43 -0.95 -1.63
H 1.25 2.79 0.00
F -3.75 -1.43 -0.43
C 0.56 0.77 0.12
H 3.35 2.33 1.27
C 2.64 1.53 1.07
C -2.66 0.34 -1.54
C 1.48 1.80 0.37
SMILES: O=C(OCC(F)(F)F)c1cccc([N+](=O)[O-])c1

21
C9H7F3O2
C -0.55 0.61 -0.57
H -1.30 1.05 -4.32
C 0.09 -0.22 -1.50
O 0.55 -0.54 1.18
F 2.06 -2.01 4.00
C -1.45 1.59 -0.98
F 2.91 -1.64 2.05
C 0.82 -0.68 2.56
H 1.28 0.22 2.97
H -1.92 2.21 -0.24
H 0.78 -0.97 -1.17
H -2.41 2.50 -2.66
C -1.09 0.92 -3.27
C -0.19 -0.05 -2.85
H 0.30 -0.68 -3.58
C -0.30 0.48 0.89
F 1.23 -2.98 2.26
H -0.09 -0.89 3.12
C 1.76 -1.84 2.71
O -0.78 1.18 1.74
C -1.72 1.74 -2.34
SMILES: O=C(OCC(F)(F)F)c1ccccc1

25
C11H11FO2
C -1.55 1.03 2.61
H 1.63 -1.72 -0.48
C 2.90 -0.88 -1.98
C -2.59 0.12 3.20
C 0.79 0.05 -1.39
H -0.67 -0.96 3.00
C 1.76 -0.93 -1.20
F 3.84 -1.82 -1.80
C -1.72 -1.04 1.08
H 0.21 1.81 -2.46
H -0.86 1.51 3.29
C 2.13 1.08 -3.10
C 0.97 1.06 -2.34
H -2.60 -0.02 4.27
C -0.47 0.07 -0.60
H 2.28 1.86 -3.84
H -3.56 0.10 2.73
O -0.55 -0.98 0.23
H -1.95 -2.10 1.16
C -1.44 -0.45 2.42
H -2.54 -0.52 0.59
C 3.11 0.11 -2.93
H 4.02 0.10 -3.50
H -1.82 1.61 1.74
O -1.32 0.92 -0.70
SMILES: O=C(OCC1CC1)c1cccc(F)c1

26
C11H12O3
C -1.04 -0.14 1.89
H -1.84 0.25 3.84
C -1.35 -0.29 0.54
O 0.91 -0.73 0.05
O -0.54 -0.67 -1.67
C -2.07 0.13 2.79
C 2.42 0.22 -1.60
H -0.02 -0.24 2.22
C -2.67 -0.16 0.09
H 1.71 0.64 -2.30
C 1.96 -1.01 -0.89
H 4.13 0.78 -2.90
H 3.20 2.23 -1.06
C 3.32 1.17 -0.87
H 4.51 -0.51 -1.68
H -4.18 0.46 3.05
H -5.05 0.09 -0.32
H 3.58 0.92 0.15
C -3.38 0.25 2.36
H 1.61 -1.77 -1.59
H -2.87 -0.28 -0.96
C -0.31 -0.58 -0.49
C -3.68 0.10 1.00
C 3.88 0.31 -1.97
H 2.76 -1.42 -0.28
O -4.98 0.23 0.63
SMILES: O=C(OCC1CC1)c1cccc(O)c1

26
C10H12O4
C 0.04 -0.88 1.05
C 0.24 0.78 -0.83
H 1.48 -2.36 -0.59
H 1.83 0.46 -3.80
H -0.93 -2.72 2.82
H -0.31 -0.45 3.60
O 0.30 -1.95 1.55
C 0.39 2.48 -2.68
O -0.71 0.06 1.63
H 1.00 2.64 -3.57
C 1.27 -1.40 -1.03
H -0.33 1.49 -0.26
C 1.74 -1.06 -2.29
H -0.66 2.52 -2.99
O -1.69 -2.57 3.40
C -1.17 -0.21 2.97
C -2.21 -1.31 3.06
H -2.77 -1.34 2.12
C 0.71 1.12 -2.10
C 1.46 0.20 -2.82
H 1.45 3.51 -1.43
O 0.54 3.53 -1.75
H -2.91 -1.05 3.85
C 0.52 -0.47 -0.30
H 2.32 -1.77 -2.86
H -1.59 0.75 3.27
SMILES: O=C(OCCO)c1cccc(CO)c1